## Bond strengths of C[Si](C)(C)C(O)Cc1ccc(C(F)(F)F)cc1, calculated (isolated molecules, 298.15 K, machine-learned potential, ±3 kJ/mol)

bond	radicals formed	bond dissociation enthalpy (kJ/mol)
C-Si	methyl radical ([CH3]) + C[Si](C)C(O)Cc1ccc(C(F)(F)F)cc1	389
C-Si	C[Si](C)C + O[CH]Cc1ccc(C(F)(F)F)cc1	348
C-O	C[Si](C)(C)[CH]Cc1ccc(C(F)(F)F)cc1 + hydroxyl radical ([OH])	376
C-C	C[Si](C)(C)[CH]O + [CH2]c1ccc(C(F)(F)F)cc1	294
C-C	[CH2]C(O)[Si](C)(C)C + FC(F)(F)c1cc[c]cc1	427
C-C	C[Si](C)(C)C(O)Cc1cc[c]cc1 + F[C](F)F	464
C-F	C[Si](C)(C)C(O)Cc1ccc([C](F)F)cc1 + fluorine atom ([F])	500
C-H	[CH2][Si](C)(C)C(O)Cc1ccc(C(F)(F)F)cc1 + hydrogen atom ([H])	424
C-H	C[Si](C)(C)[C](O)Cc1ccc(C(F)(F)F)cc1 + hydrogen atom ([H])	373
O-H	C[Si](C)(C)C([O])Cc1ccc(C(F)(F)F)cc1 + hydrogen atom ([H])	395
C-H	C[Si](C)(C)C(O)[CH]c1ccc(C(F)(F)F)cc1 + hydrogen atom ([H])	363
C-H	C[Si](C)(C)C(O)Cc1[c]cc(C(F)(F)F)cc1 + hydrogen atom ([H])	474
C-H	C[Si](C)(C)C(O)Cc1c[c]c(C(F)(F)F)cc1 + hydrogen atom ([H])	477